Molecules relaxed and distorted: calculated positions (bohr); atoms in the order of the SMILES, hydrogens last

C#CC(=O)/C(O)=C/C=C

0.0426 hartree higher:
atom  x (bohr)  y (bohr)  z (bohr)
C1    1.116     5.475     -2.793
C2    1.129     4.395     -0.788
C3    1.243     3.282     1.878
O4    1.793     4.263     3.572
C5    0.439     0.472     1.812
O6    0.554     -0.482    4.170
C7    -0.287    -0.914    -0.200
C8    -1.014    -3.539    -0.040
C9    -1.748    -4.885    -2.057
H10   1.109     6.445     -4.552
H11   1.122     0.901     5.234
H12   -0.324    0.020     -2.017
H13   -0.949    -4.409    1.810
H14   -1.825    -4.045    -3.918
H15   -2.284    -6.846    -1.883

Relaxed:
atom  x (bohr)  y (bohr)  z (bohr)
C1    1.116     5.475     -2.793
C2    1.129     4.395     -0.788
C3    1.168     3.148     1.648
O4    1.793     4.263     3.572
C5    0.439     0.472     1.812
O6    0.554     -0.482    4.170
C7    -0.287    -0.914    -0.200
C8    -1.014    -3.539    -0.040
C9    -1.748    -4.885    -2.057
H10   1.109     6.445     -4.552
H11   1.122     0.901     5.234
H12   -0.324    0.020     -2.017
H13   -0.949    -4.409    1.810
H14   -1.825    -4.045    -3.918
H15   -2.284    -6.846    -1.883

C[S@](=O)[C@H]1O[C@@H]1[SiH3]

0.0113 hartree higher:
atom  x (bohr)  y (bohr)  z (bohr)
C1    -0.251    -3.564    -3.782
S2    -0.169    -3.614    -0.272
O3    -2.722    -3.784    0.570
C4    0.819     -0.290    -0.009
O5    -0.780    1.478     -1.031
C6    -0.676    1.327     1.607
Si7   0.781     4.179     3.251
H8    -0.893    -5.426    -4.354
H9    -1.583    -2.062    -4.275
H10   1.638     -3.113    -4.540
H11   2.835     -0.019    -0.373
H12   -2.347    0.367     2.448
H13   -0.996    6.158     3.113
H14   3.217     4.726     1.773
H15   1.335     3.567     5.888

Relaxed:
atom  x (bohr)  y (bohr)  z (bohr)
C1    -0.262    -3.530    -3.720
S2    -0.135    -3.583    -0.329
O3    -2.775    -3.756    0.574
C4    0.815     -0.308    -0.048
O5    -0.821    1.486     -1.123
C6    -0.680    1.304     1.637
Si7   0.774     4.120     3.204
H8    -0.901    -5.384    -4.321
H9    -1.602    -2.073    -4.274
H10   1.617     -3.144    -4.466
H11   2.828     -0.016    -0.332
H12   -2.341    0.381     2.412
H13   -0.986    6.270     3.090
H14   3.123     4.723     1.835
H15   1.341     3.509     5.863

C=CC/C=C\[C@H]1C[C@H]1[C@@H]1CO1

0.0732 hartree higher:
atom  x (bohr)  y (bohr)  z (bohr)
C1    -2.851    -6.044    2.391
C2    -3.988    -4.059    0.997
C3    -2.527    -2.405    -0.482
C4    0.419     -2.919    -0.782
C5    2.421     -1.470    0.255
C6    2.151     0.724     1.812
C7    3.916     2.713     1.553
C8    1.211     3.194     0.732
C9    0.777     3.375     -1.970
C10   -0.347    5.598     -3.104
O11   -1.782    3.225     -2.874
H12   -0.899    -6.530    2.432
H13   -4.212    -7.492    3.301
H14   -5.870    -3.918    1.022
H15   -2.449    -0.506    0.293
H16   -3.258    -2.119    -2.376
H17   0.715     -4.712    -1.983
H18   4.143     -2.541    -0.019
H19   1.254     0.413     3.668
H20   5.312     2.426     0.261
H21   4.458     3.580     3.204
H22   -0.028    4.398     1.869
H23   2.034     2.141     -3.374
H24   0.079     6.081     -5.174
H25   -0.780    7.073     -1.848

Relaxed:
atom  x (bohr)  y (bohr)  z (bohr)
C1    -2.964    -6.103    2.357
C2    -3.898    -4.195    1.007
C3    -2.372    -2.315    -0.480
C4    0.359     -2.993    -0.728
C5    2.287     -1.698    0.263
C6    2.016     0.619     1.838
C7    3.931     2.699     1.617
C8    1.286     3.129     0.673
C9    0.840     3.317     -2.084
C10   -0.334    5.554     -3.197
O11   -1.753    3.272     -2.880
H12   -0.953    -6.448    2.475
H13   -4.198    -7.362    3.387
H14   -5.928    -3.915    0.957
H15   -2.577    -0.448    0.367
H16   -3.199    -2.147    -2.367
H17   0.780     -4.692    -1.797
H18   4.191     -2.384    -0.054
H19   1.255     0.312     3.712
H20   5.383     2.452     0.199
H21   4.530     3.680     3.301
H22   0.075     4.330     1.800
H23   2.075     2.189     -3.268
H24   0.063     6.059     -5.138
H25   -0.895    7.090     -1.965

C/C(=C/C1CCC1)c1ccc(C(F)(F)F)cc1

0.1495 hartree higher:
atom  x (bohr)  y (bohr)  z (bohr)
C1    -5.413    2.303     -0.989
C2    -2.951    1.342     0.055
C3    -2.482    1.333     2.547
C4    -0.122    0.536     3.843
C5    -0.228    -1.730    5.704
C6    1.658     -0.308    7.412
C7    0.844     2.156     6.083
C8    -1.103    0.391     -1.827
C9    -0.409    1.875     -3.902
C10   1.314     1.000     -5.668
C11   2.562     -0.945    -6.007
C12   4.147     -2.355    -7.372
F13   5.506     -4.321    -6.560
F14   5.781     -0.562    -8.101
F15   2.926     -3.112    -9.460
C16   1.667     -2.918    -3.371
C17   -0.053    -2.019    -1.602
H18   -6.363    0.835     -2.082
H19   -6.662    2.913     0.527
H20   -5.114    3.900     -2.258
H21   -3.972    2.017     3.786
H22   1.408     0.247     2.496
H23   0.298     -3.583    4.982
H24   -2.087    -1.851    6.584
H25   3.600     -0.801    6.946
H26   1.402     -0.437    9.447
H27   2.274     3.576     5.683
H28   -0.735    3.042     7.065
H29   -1.200    3.748     -4.115
H30   1.859     2.175     -7.247
H31   2.466     -4.785    -3.177
H32   -0.608    -3.204    -0.033

Relaxed:
atom  x (bohr)  y (bohr)  z (bohr)
C1    -5.413    2.303     -0.989
C2    -2.951    1.342     0.055
C3    -2.482    1.333     2.547
C4    -0.122    0.536     3.843
C5    -0.228    -1.730    5.704
C6    1.658     -0.308    7.412
C7    0.844     2.156     6.083
C8    -1.103    0.391     -1.827
C9    -0.409    1.875     -3.902
C10   1.314     1.000     -5.668
C11   2.354     -1.401    -5.399
C12   4.147     -2.355    -7.372
F13   5.506     -4.321    -6.560
F14   5.781     -0.562    -8.101
F15   2.926     -3.112    -9.460
C16   1.667     -2.918    -3.371
C17   -0.053    -2.019    -1.602
H18   -6.363    0.835     -2.082
H19   -6.662    2.913     0.527
H20   -5.114    3.900     -2.258
H21   -3.972    2.017     3.786
H22   1.408     0.247     2.496
H23   0.298     -3.583    4.982
H24   -2.087    -1.851    6.584
H25   3.600     -0.801    6.946
H26   1.402     -0.437    9.447
H27   2.274     3.576     5.683
H28   -0.735    3.042     7.065
H29   -1.200    3.748     -4.115
H30   1.859     2.175     -7.247
H31   2.466     -4.785    -3.177
H32   -0.608    -3.204    -0.033

O=C(Oc1ccccc1)C(=O)OC(F)(F)F

0.1059 hartree higher:
atom  x (bohr)  y (bohr)  z (bohr)
O1    -2.535    -0.720    1.813
C2    -1.537    -1.573    -0.075
O3    0.631     -0.255    -1.202
C4    1.911     1.427     0.032
C5    0.495     3.761     0.806
C6    1.749     5.664     1.973
C7    4.242     5.268     2.550
C8    5.598     3.146     2.077
C9    4.467     1.236     0.741
C10   -2.510    -3.606    -1.681
O11   -1.059    -4.740    -3.158
O12   -4.863    -4.229    -1.011
C13   -5.816    -6.131    -2.247
F14   -5.901    -5.855    -4.901
F15   -4.529    -8.506    -1.947
F16   -8.008    -6.516    -1.400
H17   -1.481    3.972     -0.019
H18   0.995     7.866     2.407
H19   5.163     7.000     3.296
H20   7.484     3.164     2.312
H21   5.159     -0.444    0.327

Relaxed:
atom  x (bohr)  y (bohr)  z (bohr)
O1    -2.610    -0.708    1.689
C2    -1.485    -1.389    -0.145
O3    0.648     -0.439    -1.098
C4    1.801     1.572     0.184
C5    0.507     3.791     0.686
C6    1.805     5.754     1.852
C7    4.342     5.487     2.483
C8    5.602     3.247     1.942
C9    4.329     1.263     0.782
C10   -2.306    -3.630    -1.789
O11   -1.025    -4.677    -3.306
O12   -4.737    -4.242    -1.174
C13   -5.806    -6.273    -2.398
F14   -5.915    -5.911    -4.866
F15   -4.559    -8.385    -1.939
F16   -8.120    -6.491    -1.513
H17   -1.463    3.975     0.194
H18   0.824     7.496     2.267
H19   5.333     7.024     3.389
H20   7.575     3.033     2.421
H21   5.260     -0.495    0.330

C#C/C=C\O[C@H](C=C)CC(=O)O

Relaxed:
atom  x (bohr)  y (bohr)  z (bohr)
C1    5.639     -0.049    -5.531
C2    4.727     -1.493    -4.015
C3    3.677     -3.225    -2.254
C4    1.816     -2.628    -0.644
O5    0.836     -0.278    -0.525
C6    -1.434    -0.048    0.939
C7    -3.639    -1.044    -0.521
C8    -5.141    -2.876    0.326
C9    -1.664    2.744     1.507
C10   0.400     3.603     3.269
O11   1.378     2.315     4.863
O12   0.993     6.050     2.908
H13   6.435     1.229     -6.855
H14   4.419     -5.123    -2.186
H15   1.049     -4.008    0.659
H16   -1.208    -1.092    2.708
H17   -3.949    -0.199    -2.362
H18   -4.823    -3.741    2.152
H19   -6.721    -3.552    -0.774
H20   -1.602    3.839     -0.233
H21   -3.469    3.123     2.432
H22   2.281     6.452     4.137

0.3410 hartree higher:
atom  x (bohr)  y (bohr)  z (bohr)
C1    5.231     0.142     -5.733
C2    4.674     -1.461    -4.242
C3    3.647     -3.318    -2.028
C4    1.999     -2.802    -0.682
O5    1.172     -0.370    -0.817
C6    -1.313    0.323     0.646
C7    -3.978    -1.242    -0.333
C8    -5.311    -3.032    0.688
C9    -1.762    2.792     1.696
C10   0.508     3.488     3.311
O11   1.171     2.120     5.067
O12   1.043     6.149     3.008
H13   6.592     1.485     -7.161
H14   4.313     -4.919    -2.175
H15   1.280     -4.019    0.430
H16   -1.105    -1.270    2.824
H17   -3.711    -0.323    -2.358
H18   -4.734    -3.798    2.216
H19   -6.583    -3.726    -1.091
H20   -1.771    4.330     -0.228
H21   -3.429    3.222     2.407
H22   2.178     6.257     4.277

CC(=O)c1cccc(/C=C\[SiH3])c1

0.0308 hartree higher:
atom  x (bohr)  y (bohr)  z (bohr)
C1    -0.634    -2.308    4.962
C2    -1.929    -3.628    2.756
O3    -2.793    -5.769    2.946
C4    -1.878    -2.207    0.405
C5    -2.923    -3.508    -1.726
C6    -2.976    -2.229    -4.017
C7    -1.864    0.258     -4.241
C8    -0.770    1.483     -2.085
C9    0.552     3.898     -2.524
C10   2.639     4.647     -1.206
Si11  4.816     2.862     0.711
C12   -0.648    0.007     0.120
H13   -0.695    -3.671    6.654
H14   1.266     -1.896    4.658
H15   -1.541    -0.568    5.531
H16   -3.830    -5.342    -1.487
H17   -3.697    -3.042    -5.727
H18   -1.953    1.253     -6.125
H19   -0.395    5.068     -3.876
H20   3.137     6.488     -1.675
H21   7.337     4.021     0.859
H22   3.877     3.077     3.507
H23   4.870     0.205     -0.067
H24   0.020     0.945     1.795

Relaxed:
atom  x (bohr)  y (bohr)  z (bohr)
C1    -0.640    -2.427    5.074
C2    -1.853    -3.655    2.808
O3    -2.827    -5.726    2.962
C4    -1.822    -2.267    0.345
C5    -2.928    -3.402    -1.764
C6    -2.953    -2.141    -4.062
C7    -1.861    0.240     -4.276
C8    -0.695    1.382     -2.201
C9    0.514     3.863     -2.494
C10   2.606     4.672     -1.298
Si11  4.744     2.855     0.826
C12   -0.727    0.116     0.115
H13   -0.781    -3.704    6.669
H14   1.337     -1.993    4.696
H15   -1.585    -0.652    5.523
H16   -3.767    -5.251    -1.551
H17   -3.829    -3.005    -5.693
H18   -1.884    1.218     -6.070
H19   -0.385    5.108     -3.856
H20   3.208     6.582     -1.749
H21   7.274     4.021     0.683
H22   3.906     2.944     3.491
H23   4.896     0.180     0.057
H24   0.056     1.039     1.763